# Calculated proton affinities (isolated molecules, 298.15 K, ±0.02 eV)

## C#CCC(CC=O)C1CC1

ion formed	atom	proton affinity (eV)
C#CCC(CC=[OH+])C1CC1	O	8.619

## CC(=O)CNC(=O)OCCN

ion formed	atom	proton affinity (eV)
CC(=O)CNC(=O)OCC[NH3+]	N	10.190

## O=C(CCc1ccccc1)CC1CC1

ion formed	atom	proton affinity (eV)
[OH+]=C(CCc1ccccc1)CC1CC1	O	9.042